Conformers (calculated, isolated molecules, atoms numbered as in the SMILES, hydrogens last, from a machine-learned potential, ±0.004 eV)

CC(=O)NCc1coc([C@@H]([C@H](O)[C@H](C)CO)C(F)(F)CN)c1CN:

{"conformer": "1", "shape": "C1-C2-N4-C5 169°; C2-N4-C5-C6 -67°; N4-C5-C6-C7 135°; O8-C9-C10-C11 -64°; C9-C10-C11-O12 73°; hydrogen bond O16-H···O3 1.95 Å", "energy_above_the_lowest_ev": 0.000}
{"conformer": "2", "shape": "C1-C2-N4-C5 171°; C2-N4-C5-C6 -92°; N4-C5-C6-C7 103°; O8-C9-C10-C11 114°; C9-C10-C11-O12 68°; hydrogen bond N4-H···N24 2.17 Å", "energy_above_the_lowest_ev": 0.079}
{"conformer": "3", "shape": "C1-C2-N4-C5 175°; C2-N4-C5-C6 165°; N4-C5-C6-C7 -122°; O8-C9-C10-C11 89°; C9-C10-C11-O12 46°; hydrogen bond N4-H···N24 2.10 Å; hydrogen bond N24-H···O12 2.22 Å", "energy_above_the_lowest_ev": 0.091}
{"conformer": "4", "shape": "C1-C2-N4-C5 175°; C2-N4-C5-C6 78°; N4-C5-C6-C7 -103°; O8-C9-C10-C11 120°; C9-C10-C11-O12 66°; hydrogen bond O12-H···O16 1.86 Å; hydrogen bond O16-H···N24 1.85 Å", "energy_above_the_lowest_ev": 0.141}
{"conformer": "5", "shape": "C1-C2-N4-C5 179°; C2-N4-C5-C6 160°; N4-C5-C6-C7 108°; O8-C9-C10-C11 119°; C9-C10-C11-O12 75°; hydrogen bond O12-H···O16 1.84 Å", "energy_above_the_lowest_ev": 0.151}

CC(=O)NCc1nc(NCNN)cn1C[C@@H]1CC[C@@H](F)N1:

{"conformer": "1", "shape": "C1-C2-N4-C5 -176°; C2-N4-C5-C6 108°; N4-C5-C6-N7 100°; N7-C8-N9-C10 86°; C8-N9-C10-N11 -55°", "energy_above_the_lowest_ev": 0.000}
{"conformer": "2", "shape": "C1-C2-N4-C5 177°; C2-N4-C5-C6 112°; N4-C5-C6-N7 111°; N7-C8-N9-C10 150°; C8-N9-C10-N11 -53°", "energy_above_the_lowest_ev": 0.126}
{"conformer": "3", "shape": "C1-C2-N4-C5 -177°; C2-N4-C5-C6 102°; N4-C5-C6-N7 87°; N7-C8-N9-C10 15°; C8-N9-C10-N11 66°", "energy_above_the_lowest_ev": 0.163}
{"conformer": "4", "shape": "C1-C2-N4-C5 -175°; C2-N4-C5-C6 108°; N4-C5-C6-N7 99°; N7-C8-N9-C10 -41°; C8-N9-C10-N11 -68°", "energy_above_the_lowest_ev": 0.224}
{"conformer": "5", "shape": "C1-C2-N4-C5 -174°; C2-N4-C5-C6 96°; N4-C5-C6-N7 82°; N7-C8-N9-C10 148°; C8-N9-C10-N11 79°", "energy_above_the_lowest_ev": 0.333}

CC(=O)NCn1ccnn1:

{"conformer": "1", "shape": "C1-C2-N4-C5 -172°; C2-N4-C5-N6 80°; N4-C5-N6-C7 -82°", "energy_above_the_lowest_ev": 0.000}
{"conformer": "2", "shape": "C1-C2-N4-C5 -172°; C2-N4-C5-N6 79°; N4-C5-N6-C7 -81°", "energy_above_the_lowest_ev": 0.000}
{"conformer": "3", "shape": "C1-C2-N4-C5 -177°; C2-N4-C5-N6 81°; N4-C5-N6-C7 -80°", "energy_above_the_lowest_ev": 0.003}
{"conformer": "4", "shape": "C1-C2-N4-C5 -172°; C2-N4-C5-N6 79°; N4-C5-N6-C7 -83°", "energy_above_the_lowest_ev": 0.005}
{"conformer": "5", "shape": "C1-C2-N4-C5 12°; C2-N4-C5-N6 73°; N4-C5-N6-C7 58°", "energy_above_the_lowest_ev": 0.205}

CC(=O)NCn1cnnn1:

{"conformer": "1", "shape": "C1-C2-N4-C5 175°; C2-N4-C5-N6 -77°; N4-C5-N6-C7 83°", "energy_above_the_lowest_ev": 0.000}
{"conformer": "2", "shape": "C1-C2-N4-C5 -172°; C2-N4-C5-N6 76°; N4-C5-N6-C7 -85°", "energy_above_the_lowest_ev": 0.000}
{"conformer": "3", "shape": "C1-C2-N4-C5 -177°; C2-N4-C5-N6 78°; N4-C5-N6-C7 -83°", "energy_above_the_lowest_ev": 0.002}
{"conformer": "4", "shape": "C1-C2-N4-C5 -173°; C2-N4-C5-N6 75°; N4-C5-N6-C7 -85°", "energy_above_the_lowest_ev": 0.003}
{"conformer": "5", "shape": "C1-C2-N4-C5 8°; C2-N4-C5-N6 76°; N4-C5-N6-C7 52°", "energy_above_the_lowest_ev": 0.247}

CC(=O)NCn1nc(C(C)=O)cc1N(C)CN(C)C:

{"conformer": "1", "shape": "C1-C2-N4-C5 -167°; C2-N4-C5-N6 86°; N4-C5-N6-N7 55°; N7-C8-C9-C10 -1°; C12-C13-N14-C15 99°", "energy_above_the_lowest_ev": 0.000}
{"conformer": "2", "shape": "C1-C2-N4-C5 -171°; C2-N4-C5-N6 99°; N4-C5-N6-N7 72°; N7-C8-C9-C10 3°; C12-C13-N14-C15 -38°", "energy_above_the_lowest_ev": 0.024}
{"conformer": "3", "shape": "C1-C2-N4-C5 -178°; C2-N4-C5-N6 117°; N4-C5-N6-N7 65°; N7-C8-C9-C10 0°; C12-C13-N14-C15 100°", "energy_above_the_lowest_ev": 0.076}
{"conformer": "4", "shape": "C1-C2-N4-C5 -175°; C2-N4-C5-N6 112°; N4-C5-N6-N7 100°; N7-C8-C9-C10 3°; C12-C13-N14-C15 115°", "energy_above_the_lowest_ev": 0.130}
{"conformer": "5", "shape": "C1-C2-N4-C5 168°; C2-N4-C5-N6 -89°; N4-C5-N6-N7 25°; N7-C8-C9-C10 2°; C12-C13-N14-C15 30°", "energy_above_the_lowest_ev": 0.164}

CC(=O)NN(C(C)=O)c1cnoc1:

{"conformer": "1", "shape": "C1-C2-N4-N5 -17°; C2-N4-N5-C6 105°; N4-N5-C6-C7 1°; N4-N5-C9-C10 -1°", "energy_above_the_lowest_ev": 0.000}
{"conformer": "2", "shape": "C1-C2-N4-N5 -162°; C2-N4-N5-C6 66°; N4-N5-C6-C7 -169°; N4-N5-C9-C10 72°", "energy_above_the_lowest_ev": 0.013}
{"conformer": "3", "shape": "C1-C2-N4-N5 176°; C2-N4-N5-C6 83°; N4-N5-C6-C7 4°; N4-N5-C9-C10 -1°", "energy_above_the_lowest_ev": 0.021}
{"conformer": "4", "shape": "C1-C2-N4-N5 20°; C2-N4-N5-C6 -108°; N4-N5-C6-C7 1°; N4-N5-C9-C10 179°", "energy_above_the_lowest_ev": 0.032}
{"conformer": "5", "shape": "C1-C2-N4-N5 -173°; C2-N4-N5-C6 -83°; N4-N5-C6-C7 -6°; N4-N5-C9-C10 177°", "energy_above_the_lowest_ev": 0.062}